Calculated reaction thermochemistry (isolated molecules, 298.15 K, from a machine-learned potential, ±0.6 kcal/mol)

reaction: type | ΔH (kcal/mol) | Gibbs energy of reaction (kcal/mol)
CC(C)CCS(C)(=O)=O + chlorine (ClCl) -> CC(CCl)CCS(C)(=O)=O + hydrogen chloride (Cl): chlorination of a saturated carbon | -30.1 | -28.6
CC(C)CCS(C)(=O)=O + chlorine (ClCl) -> CC(C)CCS(=O)(=O)CCl + hydrogen chloride (Cl): chlorination of a saturated carbon | -23.4 | -22.5
CC(C)CCS(C)(=O)=O + methane (C) -> isobutane (CC(C)C) + CCS(C)(=O)=O: exchange of groups with methane | 2.3 | 0.8